# Computed acidities (gas phase, 298.15 K, ±2 kJ/mol)

## N#CCC1CCC(S)C1

ion formed,atom,deprotonation enthalpy (kJ/mol)
N#CCC1CCC([S-])C1,S,1435.0
N#C[CH-]C1CCC(S)C1,C,1546.8

## cyanomethylcyclopentane, N#CCC1CCCC1

ion formed,atom,deprotonation enthalpy (kJ/mol)
N#C[CH-]C1CCCC1,C,1565.5